Computed conformers (gas phase, atoms numbered as in the SMILES, hydrogens last, from a machine-learned potential, ±0.1 kcal/mol):

C#CC[C@@H]1C(=O)N[C@H]1[SiH3]

| conformer | shape | relative energy (kcal/mol) |
| --- | --- | --- |
| 1 | C2-C3-C4-C5 168° | 0.00 |
| 2 | C2-C3-C4-C5 -76° | 2.22 |

O=C1N[C@@H](B(O)O)[C@@H]1O

| conformer | shape | relative energy (kcal/mol) |
| --- | --- | --- |
| 1 | N3-C4-B5-O6 -168°; C4-B5-O6-H12 -177°; C4-B5-O7-H13 -2°; C4-C8-O9-H15 -160° | 0.00 |
| 2 | N3-C4-B5-O6 17°; C4-B5-O6-H12 -3°; C4-B5-O7-H13 -177°; C4-C8-O9-H15 -68° | 0.44 |
| 3 | N3-C4-B5-O6 176°; C4-B5-O6-H12 -180°; C4-B5-O7-H13 179°; C4-C8-O9-H15 -157° | 3.91 |
| 4 | N3-C4-B5-O6 13°; C4-B5-O6-H12 178°; C4-B5-O7-H13 -176°; C4-C8-O9-H15 -64° | 4.11 |

O=C1N[C@@H](B(O)O)[C@H]1O

| conformer | shape | relative energy (kcal/mol) |
| --- | --- | --- |
| 1 | N3-C4-B5-O6 -71°; C4-B5-O6-H12 178°; C4-B5-O7-H13 -3°; C4-C8-O9-H15 139°; hydrogen bond O7-H···O9 1.88 Å | 0.00 |
| 2 | N3-C4-B5-O6 100°; C4-B5-O6-H12 2°; C4-B5-O7-H13 -5°; C4-C8-O9-H15 139°; hydrogen bond O6-H···O9 1.88 Å | 3.84 |
| 3 | N3-C4-B5-O6 6°; C4-B5-O6-H12 177°; C4-B5-O7-H13 -176°; C4-C8-O9-H15 138° | 4.79 |
| 4 | N3-C4-B5-O6 175°; C4-B5-O6-H12 -179°; C4-B5-O7-H13 177°; C4-C8-O9-H15 -85° | 6.41 |